## Computed electron affinities of radicals (gas phase, 298.15 K, ±0.4 kcal/mol)

radical: anion, electron affinity (kcal/mol)
[O]C(=O)CC=CBr: O=C([O-])CC=CBr, 85.5
O=C(O)[CH]C=CBr: O=C(O)[CH-]C=CBr, 49.9
[O]C(=O)CC=CCO: O=C([O-])CC=CCO, 91.1
O=C(O)[CH]C=CCO: O=C(O)[CH-]C=CCO, 47.9
[O]C(=O)CC=CF: O=C([O-])CC=CF, 83.1
O=C(O)[CH]C=CF: O=C(O)[CH-]C=CF, 44.6
[O]C(=O)CC=C[N+](=O)[O-]: O=C([O-])CC=C[N+](=O)[O-], 94.7
O=C(O)[CH]C=C[N+](=O)[O-]: O=C(O)[CH-]C=C[N+](=O)[O-], 70.4
[O]B(O)C=CC=O: O=CC=CB([O-])O, 84.0
O=CC=C[CH]C(=O)O: O=CC=C[CH-]C(=O)O, 60.7
[O]C(=O)CC=CC=O: O=CC=CCC(=O)[O-], 91.3
[O]CCC=CC=O: O=CC=CCC[O-], 55.5